# Geometry (calculated, isolated molecules, Å, at the energy minimum)

18
C6H7NO3S
H -1.5417 -0.7548 0.1608
H -1.5575 2.9323 -0.0020
O -0.7147 -0.4559 -2.4164
C 0.5152 -1.1621 0.8581
N 1.2399 -1.0533 -1.3528
H -2.1864 1.5542 -0.9555
C -0.0729 -0.6432 -1.4147
H -2.4314 1.5922 0.7862
C -0.5233 -0.4005 0.0254
S 0.8460 -0.6504 2.5475
H 0.1635 -2.1917 0.9626
H 1.8167 -1.1552 -2.1728
C -0.4533 1.1199 0.1881
H 1.4312 0.5108 2.2372
C -1.7370 1.8623 -0.0105
O 2.8675 -1.5047 0.2117
C 1.7296 -1.2541 -0.0639
O 0.6084 1.6544 0.4108

Structure: CC(=O)[C@H]1C(=O)NC(=O)[C@H]1S

18
C6H7NO3S
C -0.1851 0.7310 1.1773
H 1.4206 -0.4573 -1.2951
N 1.0691 1.3001 1.2001
C 0.9011 0.4413 -0.9702
C -0.5685 -1.4231 -0.0112
H -2.6503 -1.6277 -0.3556
S 0.5079 1.5054 -2.3840
O 0.3407 -2.1922 -0.2101
C -0.3661 0.0870 -0.1987
O 2.8841 1.6226 -0.1756
H -1.2713 0.5119 -0.6350
H -1.9392 -2.9079 0.6578
H -2.2270 -1.2621 1.3103
O -0.9738 0.7347 2.0865
H 1.4317 1.7760 2.0111
C 1.7795 1.1905 0.0163
H 1.7802 1.8154 -2.6614
C -1.9337 -1.8456 0.4378

Structure: CC(=O)[C@H]1C(=O)NC(=O)[C@@H]1S